Conformers of CNCC(=O)c1cccc(F)c1, calculated (gas phase, atoms numbered as in the SMILES, hydrogens last, ±0.1 kcal/mol)

conformer,shape,relative energy (kcal/mol)
1,C1-N2-C3-C4 73°; N2-C3-C4-O5 10°; C3-C4-C6-C7 -3°,0.00
2,C1-N2-C3-C4 158°; N2-C3-C4-O5 -13°; C3-C4-C6-C7 5°,0.32
3,C1-N2-C3-C4 179°; N2-C3-C4-O5 108°; C3-C4-C6-C7 -170°,1.69
4,C1-N2-C3-C4 -67°; N2-C3-C4-O5 119°; C3-C4-C6-C7 -1°,1.72
5,C1-N2-C3-C4 -75°; N2-C3-C4-O5 3°; C3-C4-C6-C7 2°,2.54